Calculated conformers (gas phase, atoms numbered as in the SMILES, hydrogens last, from a machine-learned potential, ±0.004 eV):

FC(F)[C@@H]1O[C@H]1C(F)F:

| conformer | shape | relative energy (eV) |
| --- | --- | --- |
| 1 | F1-C2-C4-O5 159°; O5-C6-C7-F8 160° | 0.000 |
| 2 | F1-C2-C4-O5 170°; O5-C6-C7-F8 171° | 0.013 |
| 3 | F1-C2-C4-O5 -85°; O5-C6-C7-F8 42° | 0.040 |

COc1cc(C)cc(C#N)c1P(C)C:

| conformer | shape | relative energy (eV) |
| --- | --- | --- |
| 1 | C1-O2-C3-C4 0°; C8-C11-P12-C13 128° | 0.000 |
| 2 | C1-O2-C3-C4 0°; C8-C11-P12-C13 129° | 0.002 |
| 3 | C1-O2-C3-C4 0°; C8-C11-P12-C13 51° | 0.051 |

N[C@@](O)(C[C@@H]1CO1)c1cccs1:

| conformer | shape | relative energy (eV) |
| --- | --- | --- |
| 1 | H13-N1-C2-O3 -55°; N1-C2-O3-H15 152°; N1-C2-C4-C5 174°; C2-C4-C5-C6 132°; N1-C2-C8-C9 139°; hydrogen bond O3-H···O7 1.95 Å | 0.000 |
| 2 | H13-N1-C2-O3 -53°; N1-C2-O3-H15 146°; N1-C2-C4-C5 177°; C2-C4-C5-C6 135°; N1-C2-C8-C9 -48°; hydrogen bond O3-H···O7 1.95 Å | 0.020 |
| 3 | H13-N1-C2-O3 57°; N1-C2-O3-H15 -70°; N1-C2-C4-C5 -69°; C2-C4-C5-C6 142°; N1-C2-C8-C9 155°; hydrogen bond N1-H···O7 2.20 Å | 0.044 |
| 4 | H13-N1-C2-O3 -55°; N1-C2-O3-H15 -68°; N1-C2-C4-C5 179°; C2-C4-C5-C6 -93°; N1-C2-C8-C9 148° | 0.070 |
| 5 | H13-N1-C2-O3 -73°; N1-C2-O3-H15 51°; N1-C2-C4-C5 -75°; C2-C4-C5-C6 133°; N1-C2-C8-C9 -32°; hydrogen bond N1-H···O7 2.18 Å | 0.105 |